Proton affinities of C=CCCO[SiH2]CCl (computed, isolated molecules, 298.15 K, machine-learned potential, ±1.9 kJ/mol)

ion formed	atom	proton affinity (kJ/mol)
C=CCC[OH+][SiH2]CCl	O	828.0